Computed enthalpies of isomers (isolated molecules, 298.15 K, from a machine-learned potential, ±0.3 kcal/mol):

**C14H17NSi**

isomer: ΔH relative to the lowest isomer listed (kcal/mol)
- C=C[C@@H]([SiH3])C[C@@H](C=C)c1ccc(C#N)cc1: 0.6
- C=C[C@@H]([SiH3])C[C@H](C=C)c1ccc(C#N)cc1: 0.0

**C11H13ClO3S**

- C[S@@](=O)[C@H](O)CC(=O)Cc1ccc(Cl)cc1: 0.0
- C[S@@](=O)[C@@H](O)CC(=O)Cc1ccc(Cl)cc1: 0.0

**C7H13NS**

- C1CC[C@@H]2SCN[C@H]2C1: 0.0
- C1CC[C@H]2NCS[C@H]2C1: 2.1

**C5H6F3N5O3**

- OCC/C(=N\O)n1nnnc1OC(F)(F)F: 0.0
- OCC/C(=N/O)n1nnnc1OC(F)(F)F: 0.1